**Bonds broken and formed, computed (gas phase, 298.15 K, bond dissociation enthalpies in kcal/mol, ±0.5 kcal/mol)**

O=[N+]([O-])C=CCC(F)(F)F + O (water) -> O=[N+]([O-])C=C(O)CC(F)(F)F + [H][H] (hydrogen)
Broken: C-H in O=[N+]([O-])C=CCC(F)(F)F 110.8, O-H in O (water) 118.6
Formed: C-O in O=[N+]([O-])C=C(O)CC(F)(F)F 117.1, H-H in [H][H] (hydrogen) 104.1
ΔH = 229.4 - 221.2 = 8.2 kcal/mol